A relaxed molecule: calculated positions (Å); atoms in no particular order

atom x y z
H1 -2.359 1.534 1.896
H2 -0.421 -2.153 -1.166
H3 -3.778 -1.695 -0.995
C4 1.951 1.109 -0.630
H5 3.924 0.639 0.219
C6 -0.589 0.541 1.016
C7 -2.177 -1.730 -0.043
C8 1.353 -0.248 -0.404
H9 1.514 1.692 -1.436
C10 -0.167 -0.218 -0.240
C11 -1.964 1.145 0.941
O12 -2.736 -1.733 1.026
C13 3.328 1.411 -0.251
O14 -2.838 -1.752 -1.212
H15 1.604 -0.878 -1.262
H16 -0.601 0.293 -1.103
O17 2.236 1.891 0.539
H18 3.876 2.179 -0.781
H19 -0.545 -0.098 1.902
C20 -0.689 -1.664 -0.230
O21 -2.607 1.255 -0.075
H22 0.094 1.373 1.215
H23 -0.231 -2.204 0.599
H24 1.821 -0.694 0.477

Bonds of each atom but hydrogen, with their lengths:
C4: C8 1.500, H9 1.087, C13 1.460, O17 1.435
C6: C10 1.527, C11 1.504, H19 1.093, H22 1.095
C7: O12 1.206, O14 1.343, C20 1.501
C8: C4 1.500, C10 1.529, H15 1.094, H24 1.093
C10: C6 1.527, C8 1.529, H16 1.093, C20 1.537
C11: H1 1.104, C6 1.504, O21 1.207
O12: C7 1.206
C13: C4 1.460, H5 1.083, O17 1.431, H18 1.082
O14: H3 0.966, C7 1.343
O17: C4 1.435, C13 1.431
C20: H2 1.090, C7 1.501, C10 1.537, H23 1.090
O21: C11 1.207

Double bonds: C7=O12, C11=O21

C10 [C@H]: H16, C20, C8 anticlockwise seen from C6

SMILES: O=CC[C@H](CC(=O)O)C[C@@H]1CO1

Atoms in the order of the SMILES: O21, C11, C6, C10, C20, C7, O12, O14, C8, C4, C13, O17